Electron affinities of radicals (computed, gas phase, 298.15 K, machine-learned potential, ±2 kJ/mol)

| radical | anion | electron affinity (kJ/mol) |
| --- | --- | --- |
| CC[C](N)C(=O)NCO | CC[C-](N)C(=O)NCO | 110.4 |
| CC(C[NH])[N+](=O)[O-] | CC(C[NH-])[N+](=O)[O-] | 152.6 |
| [NH]C(O)COc1ccccc1 | [NH-]C(O)COc1ccccc1 | 163.2 |
| CCC1=C[N]C=C1Cc1ccc(P(C)C)cc1 | CCc1c[n-]cc1Cc1ccc(P(C)C)cc1 | 222.6 |
| NC([O])COc1ccccc1 | NC([O-])COc1ccccc1 | 233.5 |
| CCC(N)C(=O)NC[O] | CCC(N)C(=O)NC[O-] | 241.7 |
| CCC(N)C(=O)[N]CO | CCC(N)C(=O)[N-]CO | 314.3 |